Enthalpies of isomers, computed (gas phase, 298.15 K)

C18H28N2O (±4 kJ/mol)

isomer,ΔH relative to the lowest isomer listed (kJ/mol)
CC[C@@H]1CCC[C@@H]2CCCCC[C@@H](/C=C/c3cnno3)[C@H]21,267.8
C(#CN1CCCC[C@@H]2CC[C@@H]3OCN[C@]231)C1CCCCC1,253.6
c1c[nH]c(CO[C@@H]2CCC[C@@H]3CC[C@H]4CNC[C@@H]4[C@H]3C2)c1,110.4
CC(C)(C[C@@H](C#N)CO)[C@@]1(C)CCCCc2c[nH]cc2C1,109.9
Cc1cccc(O[C@@]2(N(C)C)CC[C@@H]3CCNC[C@H]3C2)c1,92.0
CCO[C@@H]1CN(CCCC2CCCCC2)c2ncccc21,80.3
c1nc2c(o1)CC[C@@H](C[C@@H]1CCCC[C@H]3CNCC[C@H]31)C2,71.9
Cc1cccc(C(=O)N[C@@H]2CCNC[C@@H](C(C)(C)C)C2)c1,0.0

C6H13NSSi (±0.8 kJ/mol)

isomer,ΔH relative to the lowest isomer listed (kJ/mol)
C[Si](C)(C)/N=C\C=C/S,27.7
C[Si](C)(C)/N=C\C=C\S,21.0
C[Si](C)(C)/N=C/C=C/S,9.6
C[Si](C)(C)/N=C/C=C\S,0.0

C9H17NO2 (±0.9 kJ/mol)

isomer,ΔH relative to the lowest isomer listed (kJ/mol)
OCC[C@@H]1CCC[C@H]2OCN[C@H]12,27.0
OCC[C@@H]1CCC[C@@H]2OCN[C@H]12,15.8
OCC[C@@H]1CCC[C@@H]2OCN[C@@H]12,7.1
OCC[C@@H]1CCC[C@H]2OCN[C@@H]12,0.0